Calculated positions (Å) and forces (kcal/mol/Å, ±0.2), a distorted molecule. Atoms in the order of the SMILES, hydrogens last

O=C(O)C[C@H]1CC[C@@H]1c1ccc(Cl)cc1:

Energy above the relaxed shape: 99.4 kcal/mol

Positions:
O1 0.115 -1.982 2.255
C2 -0.768 -1.793 1.465
O3 -1.224 -2.647 0.433
C4 -1.788 -0.574 1.630
C5 -1.558 0.269 0.521
C6 -2.125 1.707 0.698
C7 -0.911 2.327 0.058
C8 -0.308 1.048 0.493
C9 0.881 0.293 -0.299
C10 0.635 0.103 -1.732
C11 1.630 -0.384 -2.590
C12 2.719 -0.924 -2.014
Cl13 4.047 -1.635 -2.969
C14 2.988 -0.887 -0.559
C15 2.035 -0.197 0.046
H16 -0.372 -3.237 0.416
H17 -2.915 -1.089 1.617
H18 -1.638 -0.108 2.709
H19 -1.777 -0.130 -0.351
H20 -3.138 1.979 0.148
H21 -2.277 2.015 1.808
H22 -0.469 3.232 0.392
H23 -0.912 2.335 -1.013
H24 0.290 1.103 1.423
H25 -0.176 0.604 -2.266
H26 1.577 -0.647 -3.619
H27 3.800 -1.151 -0.132
H28 2.219 -0.102 1.196

Forces:
O1 5.6 -13.9 -29.0
C2 -76.0 20.7 26.9
O3 98.9 -7.0 38.5
C4 -36.2 -105.7 81.7
C5 -10.1 124.7 77.3
C6 -116.9 44.6 -1.9
C7 11.1 -11.2 -7.6
C8 174.1 -66.0 -0.8
C9 -133.5 46.8 -142.4
C10 5.9 37.6 8.7
C11 -19.1 -21.7 16.9
C12 94.2 -32.2 76.6
Cl13 -19.6 6.6 3.0
C14 -112.6 32.8 -189.5
C15 46.5 0.7 200.5
H16 -55.0 19.4 -10.9
H17 65.1 31.5 0.1
H18 -2.8 -19.8 -56.5
H19 -25.4 -41.9 -96.2
H20 39.2 -15.1 27.4
H21 11.2 -16.5 -42.9
H22 3.7 16.2 12.9
H23 -13.3 3.7 -16.2
H24 -30.9 6.6 11.1
H25 -6.9 -8.8 12.5
H26 -17.3 15.5 -20.0
H27 122.5 -47.2 58.5
H28 -2.6 -0.7 -38.7